Reaction enthalpies from bond strengths, calculated (gas phase, 298.15 K, bond dissociation enthalpies in kJ/mol, ±2 kJ/mol)

[N-]=[N+]=CCCCc1ccccc1 + C (methane) -> CCCCc1ccccc1 + C=[N+]=[N-] (diazomethane)
Broken: C-C in [N-]=[N+]=CCCCc1ccccc1 364.3, C-H in C (methane) 438.0
Formed: C-C in CCCCc1ccccc1 374.4, C-H in C=[N+]=[N-] (diazomethane) 411.5
ΔH = 802.3 - 785.9 = 16.4 kJ/mol